## Calculated geometry and vibrations of CSCCCc1ccncc1, C9H13NS (isolated molecules, Å, at the energy minimum)

24
C9H13NS
H 1.0580 1.8863 -1.1507
H 0.3715 3.6444 0.2115
C -0.3225 -2.0614 -1.3915
H -2.0697 -2.8778 1.8681
H 1.6060 0.2335 -1.3333
H 0.3029 4.1797 1.8952
N -1.1461 -3.6573 0.2069
H -1.2070 1.0922 -0.5174
C 0.7554 3.4645 1.2130
H 1.8356 3.5995 1.2255
S 0.3200 1.8236 1.8126
C -0.7682 -0.9885 -0.6220
H 1.2131 -0.2054 1.0782
H -1.7769 -0.5045 1.2164
C -0.5328 -3.3579 -0.9420
C 1.3186 0.8109 0.6975
C -1.4104 -1.2944 0.5744
H -0.7205 0.5304 -2.1143
H 0.1785 -1.8925 -2.3359
C 0.9191 0.8723 -0.7718
H -0.1948 -4.2003 -1.5321
H 2.3637 1.0979 0.8180
C -1.5724 -2.6262 0.9400
C -0.5212 0.4307 -1.0464

Harmonic vibrations (cm^-1): 32, 36, 53, 99, 151, 178, 219, 286, 340, 356, 386, 442, 501, 587, 667, 678, 745, 759, 768, 811, 833, 884, 893, 950, 974, 982, 1002, 1004, 1008, 1024, 1091, 1092, 1106, 1163, 1181, 1237, 1248, 1266, 1293, 1321, 1356, 1363, 1380, 1386, 1446, 1465, 1475, 1488, 1492, 1498, 1532, 1609, 1649, 3030, 3042, 3048, 3052, 3077, 3103, 3105, 3127, 3146, 3166, 3169, 3184, 3191
Zero-point energy: 534 kJ/mol
Entropy at 298.15 K (vibrations below 60 cm^-1 counted as 60): 444.1 J/(mol K)
Rotational constants (GHz): 2.228, 0.495, 0.444